# Computed proton affinities (gas phase, 298.15 K, ±3 kJ/mol)

## CC(=O)N(C)C1CNC2OOCC21

ion formed	atom	proton affinity (kJ/mol)
CC(=O)N(C)C1C[NH2+]C2OOCC21	N	975.3

## CC(=O)N(C)C1OCCC(C)(CN)C1N(C)C

ion formed	atom	proton affinity (kJ/mol)
CC(=[OH+])N(C)C1OCCC(C)(CN)C1N(C)C	O	935.3

## CC(=O)N(C)c1cnn(C(N)[Si](C)(C)C)n1

ion formed	atom	proton affinity (kJ/mol)
CC(=O)N(C)c1cnn(C(N)[Si](C)(C)C)[nH+]1	N	945.6
CC(=[OH+])N(C)c1cnn(C(N)[Si](C)(C)C)n1	O	934.0
CC(=O)N(C)c1c[nH+]n(C(N)[Si](C)(C)C)n1	N	931.5
CC(=O)N(C)c1cnn(C([NH3+])[Si](C)(C)C)n1	N	921.4

## CC(=O)N(C)c1nc2onnc2c(F)c1Br

ion formed	atom	proton affinity (kJ/mol)
CC(=[OH+])N(C)c1nc2onnc2c(F)c1Br	O	879.3
CC(=O)N(C)c1nc2on[nH+]c2c(F)c1Br	N	804.6
CC(=O)N(C)c1nc2o[nH+]nc2c(F)c1Br	N	790.0

## CC(=O)N(C)c1nocc1SC1CCCc2sc(C(C)(C)C)nc21

ion formed	atom	proton affinity (kJ/mol)
CC(=O)N(C)c1nocc1SC1CCCc2sc(C(C)(C)C)[nH+]c21	N	1011.8
CC(=O)N(C)c1[nH+]occ1SC1CCCc2sc(C(C)(C)C)nc21	N	948.3

## CC(=O)N(C=NO)c1nnco1

ion formed	atom	proton affinity (kJ/mol)
CC(=O)N(C=NO)c1[nH+]nco1	N	909.7
CC(=O)N(C=[NH+]O)c1nnco1	N	878.0
CC(=[OH+])N(C=NO)c1nnco1	O	863.8
CC(=O)N(C=NO)c1n[nH+]co1	N	860.3
CC(=O)N(C=N[OH2+])c1nnco1	O	738.8

## CC(=O)N(CC=NO)c1cc(N(CN)C2CCCC2)ncc1C

ion formed	atom	proton affinity (kJ/mol)
CC(=O)N(CC=NO)c1cc(N(CN)C2CCCC2)[nH+]cc1C	N	1012.4
CC(=O)N(CC=NO)c1cc(N(C[NH3+])C2CCCC2)ncc1C	N	985.2
CC(=O)N(CC=NO)c1cc([NH+](CN)C2CCCC2)ncc1C	N	981.5
CC(=[OH+])N(CC=NO)c1cc(N(CN)C2CCCC2)ncc1C	O	940.3
CC(=O)N(CC=[NH+]O)c1cc(N(CN)C2CCCC2)ncc1C	N	928.5

## CC(=O)N(CCO)C1CSCN1

ion formed	atom	proton affinity (kJ/mol)
CC(=O)N(CCO)C1CSC[NH2+]1	N	973.5
CC(=[OH+])N(CCO)C1CSCN1	O	930.5
CC(=O)N(CCO)C1C[SH+]CN1	S	885.0

## CC(=O)N(CO)c1cc(Sc2ncn[nH]2)ns1

ion formed	atom	proton affinity (kJ/mol)
CC(=O)N(CO)c1cc(Sc2ncn[nH]2)[nH+]s1	N	965.9
CC(=O)N(CO)c1cc(Sc2[nH]nc[nH+]2)ns1	N	964.6
CC(=O)N(CO)c1cc(Sc2nc[nH+][nH]2)ns1	N	936.2
CC(=[OH+])N(CO)c1cc(Sc2ncn[nH]2)ns1	O	852.7
CC(=O)N(CO)c1cc([SH+]c2ncn[nH]2)ns1	S	782.8

## CC(=O)N(CO)c1nnnc2cccnc12

ion formed	atom	proton affinity (kJ/mol)
CC(=O)N(CO)c1[nH+]nnc2cccnc12	N	946.6
CC(=O)N(CO)c1nnnc2ccc[nH+]c12	N	922.8
CC(=O)N(CO)c1n[nH+]nc2cccnc12	N	912.5
CC(=O)N(CO)c1nn[nH+]c2cccnc12	N	904.5
CC(=[OH+])N(CO)c1nnnc2cccnc12	O	891.0

## CC(=O)N(O)C(F)(F)c1nnc(CN)n1C(F)F

ion formed	atom	proton affinity (kJ/mol)
CC(=O)N(O)C(F)(F)c1n[nH+]c(CN)n1C(F)F	N	935.5
CC(=O)N(O)C(F)(F)c1[nH+]nc(CN)n1C(F)F	N	913.5
CC(=O)N(O)C(F)(F)c1nnc(C[NH3+])n1C(F)F	N	902.3
CC(=[OH+])N(O)C(F)(F)c1nnc(CN)n1C(F)F	O	887.1

## CC(=O)N(c1cnncn1)S(=O)(=O)c1ccccc1NN

ion formed	atom	proton affinity (kJ/mol)
CC(=O)N(c1cnncn1)S(=O)(=O)c1ccccc1[NH2+]N	N	920.3
CC(=O)N(c1cn[nH+]cn1)S(=O)(=O)c1ccccc1NN	N	917.8
CC(=O)N(c1cnncn1)S(=O)(=O)c1ccccc1N[NH3+]	N	910.1
CC(=O)N(c1cnnc[nH+]1)S(=O)(=O)c1ccccc1NN	N	896.1
CC(=O)N(c1c[nH+]ncn1)S(=O)(=O)c1ccccc1NN	N	891.4
CC(=[OH+])N(c1cnncn1)S(=O)(=O)c1ccccc1NN	O	882.1